## Calculated conformers (gas phase, atoms numbered as in the SMILES, hydrogens last, from a machine-learned potential, ±0.1 kcal/mol)

### CO[C@@H]1C[C@@H](N(C)C)OC[C@@H]1[C@@H](O)c1cc(Br)c2[nH]nnc2n1

{"conformer": "1", "shape": "C1-O2-C3-C4 -83°; C4-C5-N6-C7 -170°; C10-C11-C12-O13 173°; C11-C12-O13-H41 -60°; C11-C12-C14-C15 -106°; O2 on C3 axial; N6 on C5 equatorial; C12 on C11 equatorial", "relative_energy_kcal_per_mol": 0.00}
{"conformer": "2", "shape": "C1-O2-C3-C4 -141°; C4-C5-N6-C7 -170°; C10-C11-C12-O13 -52°; C11-C12-O13-H41 115°; C11-C12-C14-C15 65°; O2 on C3 axial; N6 on C5 equatorial; C12 on C11 equatorial; hydrogen bond O13-H···N23 1.95 Å", "relative_energy_kcal_per_mol": 0.86}
{"conformer": "3", "shape": "C1-O2-C3-C4 -71°; C4-C5-N6-C7 -165°; C10-C11-C12-O13 -49°; C11-C12-O13-H41 -51°; C11-C12-C14-C15 -120°; hydrogen bond O13-H···O2 1.96 Å", "relative_energy_kcal_per_mol": 1.10}
{"conformer": "4", "shape": "C1-O2-C3-C4 -155°; C4-C5-N6-C7 -174°; C10-C11-C12-O13 -71°; C11-C12-O13-H41 -69°; C11-C12-C14-C15 -114°; hydrogen bond O13-H···O2 2.12 Å", "relative_energy_kcal_per_mol": 1.76}
{"conformer": "5", "shape": "C1-O2-C3-C4 -147°; C4-C5-N6-C7 55°; C10-C11-C12-O13 -49°; C11-C12-O13-H41 115°; C11-C12-C14-C15 66°; O2 on C3 axial; N6 on C5 equatorial; C12 on C11 equatorial; hydrogen bond O13-H···N23 1.95 Å", "relative_energy_kcal_per_mol": 3.90}

### CO[C@@H]1C[C@@H](N(C)C)OC[C@@H]1[C@H](O)c1cc(Br)c2[nH]nnc2n1

{"conformer": "1", "shape": "C1-O2-C3-C4 -77°; C4-C5-N6-C7 63°; C10-C11-C12-O13 -180°; C11-C12-O13-H41 167°; C11-C12-C14-C15 78°; O2 on C3 axial; N6 on C5 equatorial; C12 on C11 equatorial", "relative_energy_kcal_per_mol": 0.00}
{"conformer": "2", "shape": "C1-O2-C3-C4 -78°; C4-C5-N6-C7 -74°; C10-C11-C12-O13 -55°; C11-C12-O13-H41 -41°; C11-C12-C14-C15 135°; O2 on C3 axial; N6 on C5 equatorial; C12 on C11 equatorial; hydrogen bond O13-H···O2 1.89 Å", "relative_energy_kcal_per_mol": 0.31}
{"conformer": "3", "shape": "C1-O2-C3-C4 -164°; C4-C5-N6-C7 -56°; C10-C11-C12-O13 -171°; C11-C12-O13-H41 37°; C11-C12-C14-C15 91°; O2 on C3 equatorial; N6 on C5 axial; C12 on C11 axial; hydrogen bond O13-H···O2 1.83 Å", "relative_energy_kcal_per_mol": 0.86}
{"conformer": "4", "shape": "C1-O2-C3-C4 -85°; C4-C5-N6-C7 -56°; C10-C11-C12-O13 -179°; C11-C12-O13-H41 -89°; C11-C12-C14-C15 -93°; O2 on C3 axial; N6 on C5 equatorial; C12 on C11 equatorial; hydrogen bond O13-H···N23 2.13 Å", "relative_energy_kcal_per_mol": 1.37}

### CO[C@@H]1C[C@@H](N(C)C)OC[C@H]1[C@@H](O)c1cc(Br)c2[nH]nnc2n1

{"conformer": "1", "shape": "C1-O2-C3-C4 -77°; C4-C5-N6-C7 -178°; C10-C11-C12-O13 -179°; C11-C12-O13-H41 -26°; C11-C12-C14-C15 148°; O2 on C3 equatorial; N6 on C5 axial; C12 on C11 equatorial; hydrogen bond O13-H···O2 1.83 Å", "relative_energy_kcal_per_mol": 0.00}
{"conformer": "2", "shape": "C1-O2-C3-C4 -84°; C4-C5-N6-C7 -173°; C10-C11-C12-O13 54°; C11-C12-O13-H41 112°; C11-C12-C14-C15 71°; hydrogen bond O13-H···N23 1.99 Å", "relative_energy_kcal_per_mol": 0.51}
{"conformer": "3", "shape": "C1-O2-C3-C4 -68°; C4-C5-N6-C7 70°; C10-C11-C12-O13 -168°; C11-C12-O13-H41 -47°; C11-C12-C14-C15 -85°; hydrogen bond O13-H···O2 1.86 Å", "relative_energy_kcal_per_mol": 0.54}
{"conformer": "4", "shape": "C1-O2-C3-C4 -161°; C4-C5-N6-C7 -175°; C10-C11-C12-O13 -174°; C11-C12-O13-H41 96°; C11-C12-C14-C15 86°; hydrogen bond O13-H···N23 2.07 Å", "relative_energy_kcal_per_mol": 1.31}
{"conformer": "5", "shape": "C1-O2-C3-C4 -70°; C4-C5-N6-C7 -177°; C10-C11-C12-O13 63°; C11-C12-O13-H41 126°; C11-C12-C14-C15 60°; hydrogen bond O13-H···N23 1.95 Å", "relative_energy_kcal_per_mol": 1.59}

### CO[C@@H]1C[C@@H](N(C)CF)[C@@H](Br)C[C@@]1(N)OC(=O)[C@H]1CCCOC1

{"conformer": "1", "shape": "C1-O2-C3-C4 -132°; C4-C5-N6-C7 26°; C5-N6-C8-F9 73°; C12-C13-N14-H39 -172°; C12-C13-O15-C16 -69°; O2 on C3 equatorial; N6 on C5 axial; Br11 on C10 equatorial; N14 on C13 axial; O15 on C13 equatorial; C16 on C18 equatorial; hydrogen bond N14-H···O17 2.23 Å", "relative_energy_kcal_per_mol": 0.00}
{"conformer": "2", "shape": "C1-O2-C3-C4 -93°; C4-C5-N6-C7 -164°; C5-N6-C8-F9 -65°; C12-C13-N14-H39 66°; C12-C13-O15-C16 -179°", "relative_energy_kcal_per_mol": 4.57}
{"conformer": "3", "shape": "C1-O2-C3-C4 -74°; C4-C5-N6-C7 179°; C5-N6-C8-F9 79°; C12-C13-N14-H39 -176°; C12-C13-O15-C16 -66°; hydrogen bond N14-H···O17 2.24 Å", "relative_energy_kcal_per_mol": 5.22}
{"conformer": "4", "shape": "C1-O2-C3-C4 -90°; C4-C5-N6-C7 -56°; C5-N6-C8-F9 65°; C12-C13-N14-H39 -174°; C12-C13-O15-C16 -70°; hydrogen bond N14-H···O17 2.23 Å", "relative_energy_kcal_per_mol": 5.88}
{"conformer": "5", "shape": "C1-O2-C3-C4 -82°; C4-C5-N6-C7 -117°; C5-N6-C8-F9 -79°; C12-C13-N14-H39 66°; C12-C13-O15-C16 60°", "relative_energy_kcal_per_mol": 6.45}

### CO[C@@H]1C[C@@H](N(C)CF)[C@H](Br)C[C@@]1(N)OC(=O)[C@@H]1CCCOC1

{"conformer": "1", "shape": "C1-O2-C3-C4 -146°; C4-C5-N6-C7 52°; C5-N6-C8-F9 73°; C12-C13-N14-H39 177°; C12-C13-O15-C16 -68°; O2 on C3 axial; N6 on C5 equatorial; Br11 on C10 equatorial; N14 on C13 equatorial; O15 on C13 axial; C16 on C18 axial; hydrogen bond N14-H···O17 2.29 Å", "relative_energy_kcal_per_mol": 0.00}
{"conformer": "2", "shape": "C1-O2-C3-C4 -151°; C4-C5-N6-C7 -58°; C5-N6-C8-F9 60°; C12-C13-N14-H39 60°; C12-C13-O15-C16 -65°; O2 on C3 equatorial; N6 on C5 axial; Br11 on C10 axial; N14 on C13 axial; O15 on C13 equatorial; C16 on C18 axial; hydrogen bond N14-H···O17 2.28 Å", "relative_energy_kcal_per_mol": 3.92}
{"conformer": "3", "shape": "C1-O2-C3-C4 -69°; C4-C5-N6-C7 65°; C5-N6-C8-F9 73°; C12-C13-N14-H39 -176°; C12-C13-O15-C16 -65°; hydrogen bond N14-H···O17 2.26 Å", "relative_energy_kcal_per_mol": 4.66}

### CO[C@@H]1C[C@@H](N(C)CF)[C@H](Br)C[C@]1(N)OC(=O)[C@@H]1CCCOC1

{"conformer": "1", "shape": "C1-O2-C3-C4 -143°; C4-C5-N6-C7 -73°; C5-N6-C8-F9 -73°; C12-C13-N14-H39 -52°; C12-C13-O15-C16 174°; O2 on C3 axial; N6 on C5 equatorial; Br11 on C10 equatorial; N14 on C13 axial; O15 on C13 equatorial; C16 on C18 equatorial; hydrogen bond N14-H···O17 2.22 Å", "relative_energy_kcal_per_mol": 0.00}
{"conformer": "2", "shape": "C1-O2-C3-C4 -81°; C4-C5-N6-C7 83°; C5-N6-C8-F9 -84°; C12-C13-N14-H39 -53°; C12-C13-O15-C16 -174°; O2 on C3 axial; N6 on C5 equatorial; Br11 on C10 equatorial; N14 on C13 axial; O15 on C13 equatorial; C16 on C18 equatorial", "relative_energy_kcal_per_mol": 0.86}
{"conformer": "3", "shape": "C1-O2-C3-C4 -136°; C4-C5-N6-C7 -143°; C5-N6-C8-F9 78°; C12-C13-N14-H39 -61°; C12-C13-O15-C16 67°; hydrogen bond N14-H···O17 2.24 Å", "relative_energy_kcal_per_mol": 7.18}
{"conformer": "4", "shape": "C1-O2-C3-C4 -133°; C4-C5-N6-C7 -145°; C5-N6-C8-F9 78°; C12-C13-N14-H39 -51°; C12-C13-O15-C16 174°; hydrogen bond N14-H···O17 2.20 Å", "relative_energy_kcal_per_mol": 7.45}
{"conformer": "5", "shape": "C1-O2-C3-C4 -84°; C4-C5-N6-C7 -143°; C5-N6-C8-F9 79°; C12-C13-N14-H39 -61°; C12-C13-O15-C16 67°; hydrogen bond N14-H···O17 2.25 Å", "relative_energy_kcal_per_mol": 8.08}